## Computed conformers (isolated molecules, atoms numbered as in the SMILES, hydrogens last, ±0.4 kJ/mol)

### CC(=O)[C@H]1SCS[C@H]1OC(F)(F)F

conformer: shape | energy above the lowest (kJ/mol)
1: C1-C2-C4-S5 -20°; S7-C8-O9-C10 -96°; C8-O9-C10-F11 58° | 0.0
2: C1-C2-C4-S5 -176°; S7-C8-O9-C10 -87°; C8-O9-C10-F11 177° | 2.8
3: C1-C2-C4-S5 97°; S7-C8-O9-C10 -144°; C8-O9-C10-F11 61° | 6.9

### CC(=O)[C@H]1SCS[C@@H]1OC(F)(F)F

1: C1-C2-C4-S5 79°; S7-C8-O9-C10 138°; C8-O9-C10-F11 57° | 0.0
2: C1-C2-C4-S5 48°; S7-C8-O9-C10 130°; C8-O9-C10-F11 179° | 1.7
3: C1-C2-C4-S5 -59°; S7-C8-O9-C10 132°; C8-O9-C10-F11 58° | 11.3

### CC(=O)[C@H]1Sc2cn(C)cc2[C@@H]1NO

1: C1-C2-C4-S5 73°; C11-C12-N13-O14 -169°; C12-N13-O14-H26 -123° | 0.0
2: C1-C2-C4-S5 -69°; C11-C12-N13-O14 -170°; C12-N13-O14-H26 -124° | 2.4
3: C1-C2-C4-S5 44°; C11-C12-N13-O14 -70°; C12-N13-O14-H26 112° | 5.5
4: C1-C2-C4-S5 -67°; C11-C12-N13-O14 60°; C12-N13-O14-H26 125° | 6.1
5: C1-C2-C4-S5 65°; C11-C12-N13-O14 61°; C12-N13-O14-H26 122° | 6.3

### CC(=O)[C@H]1c2c(CN)cncc2C[C@@](N)(C(=O)CN)[C@H]1Cl

1: C1-C2-C4-C5 162°; C5-C6-C7-N8 -46°; C6-C7-N8-H28 176°; C13-C14-N15-H34 -44°; C13-C14-C16-O17 -15° | 0.0
2: C1-C2-C4-C5 165°; C5-C6-C7-N8 53°; C6-C7-N8-H28 54°; C13-C14-N15-H34 -167°; C13-C14-C16-O17 61° | 1.6
3: C1-C2-C4-C5 -32°; C5-C6-C7-N8 -63°; C6-C7-N8-H28 177°; C13-C14-N15-H34 176°; C13-C14-C16-O17 -20° | 3.7
4: C1-C2-C4-C5 -31°; C5-C6-C7-N8 -64°; C6-C7-N8-H28 -69°; C13-C14-N15-H34 -42°; C13-C14-C16-O17 -5° | 4.0
5: C1-C2-C4-C5 163°; C5-C6-C7-N8 -47°; C6-C7-N8-H28 -69°; C13-C14-N15-H34 -44°; C13-C14-C16-O17 10° | 7.8

### CC(=O)[C@H]1c2c[nH]cc2[C@H](C#N)C[C@H]1[C@@H](C)[P@@](C)CC(C)(C)C

1: C1-C2-C4-C5 114°; C13-C14-C15-C16 56°; C14-C15-P17-C18 55°; C15-P17-C19-C20 156°; P17-C19-C20-C21 176° | 0.0
2: C1-C2-C4-C5 123°; C13-C14-C15-C16 -168°; C14-C15-P17-C18 -172°; C15-P17-C19-C20 161°; P17-C19-C20-C21 57° | 2.2
3: C1-C2-C4-C5 172°; C13-C14-C15-C16 -172°; C14-C15-P17-C18 176°; C15-P17-C19-C20 159°; P17-C19-C20-C21 175° | 7.2
4: C1-C2-C4-C5 83°; C13-C14-C15-C16 169°; C14-C15-P17-C18 -31°; C15-P17-C19-C20 149°; P17-C19-C20-C21 -65° | 7.9
5: C1-C2-C4-C5 82°; C13-C14-C15-C16 56°; C14-C15-P17-C18 159°; C15-P17-C19-C20 161°; P17-C19-C20-C21 177° | 9.7

### CC(=O)[C@H]1c2c[nH]cc2[C@H](C#N)C[C@@H]1[C@H](C)[P@@](C)CC(C)(C)C

1: C1-C2-C4-C5 -77°; C13-C14-C15-C16 76°; C14-C15-P17-C18 98°; C15-P17-C19-C20 102°; P17-C19-C20-C21 -178° | 0.0
2: C1-C2-C4-C5 -76°; C13-C14-C15-C16 66°; C14-C15-P17-C18 163°; C15-P17-C19-C20 154°; P17-C19-C20-C21 -65° | 1.9
3: C1-C2-C4-C5 -58°; C13-C14-C15-C16 -84°; C14-C15-P17-C18 179°; C15-P17-C19-C20 160°; P17-C19-C20-C21 57° | 4.9
4: C1-C2-C4-C5 -51°; C13-C14-C15-C16 76°; C14-C15-P17-C18 97°; C15-P17-C19-C20 155°; P17-C19-C20-C21 176° | 5.0
5: C1-C2-C4-C5 -76°; C13-C14-C15-C16 -159°; C14-C15-P17-C18 85°; C15-P17-C19-C20 156°; P17-C19-C20-C21 57° | 6.2